## Conformers (computed, gas phase, atoms numbered as in the SMILES, hydrogens last, machine-learned potential, ±0.004 eV)

### CSc1cc([C@](NO)([C@@H]2CN[C@H](CN)C2)[C@H](C#N)C(N)=O)sn1

conformer: shape | energy above the lowest (eV)
- 1: C1-S2-C3-C4 179°; C4-C5-C6-N7 1°; C5-C6-N7-O8 172°; C6-N7-O8-H29 86°; C5-C6-C9-C10 -178°; hydrogen bond N7-H···O21 2.10 Å; hydrogen bond O8-H···N11 1.86 Å | 0.000
- 2: C1-S2-C3-C4 10°; C4-C5-C6-N7 -175°; C5-C6-N7-O8 174°; C6-N7-O8-H29 69°; C5-C6-C9-C10 -178°; hydrogen bond N7-H···N14 2.13 Å; hydrogen bond O8-H···N11 1.78 Å | 0.040
- 3: C1-S2-C3-C4 -180°; C4-C5-C6-N7 159°; C5-C6-N7-O8 178°; C6-N7-O8-H29 -99°; C5-C6-C9-C10 48°; hydrogen bond O8-H···O21 1.89 Å | 0.282
- 4: C1-S2-C3-C4 -179°; C4-C5-C6-N7 153°; C5-C6-N7-O8 -66°; C6-N7-O8-H29 119°; C5-C6-C9-C10 -179° | 0.491
- 5: C1-S2-C3-C4 179°; C4-C5-C6-N7 -146°; C5-C6-N7-O8 -64°; C6-N7-O8-H29 131°; C5-C6-C9-C10 50°; hydrogen bond N7-H···O21 2.11 Å | 0.522

### CSc1cc([C@](NO)([C@@H]2CN[C@H](CN)C2)[C@@H](C#N)C(N)=O)sn1

- 1: C1-S2-C3-C4 -180°; C4-C5-C6-N7 -144°; C5-C6-N7-O8 -155°; C6-N7-O8-H29 -103°; C5-C6-C9-C10 68° | 0.000
- 2: C1-S2-C3-C4 179°; C4-C5-C6-N7 -34°; C5-C6-N7-O8 180°; C6-N7-O8-H29 -129°; C5-C6-C9-C10 -166° | 0.051
- 3: C1-S2-C3-C4 180°; C4-C5-C6-N7 41°; C5-C6-N7-O8 67°; C6-N7-O8-H29 -109°; C5-C6-C9-C10 -46°; hydrogen bond N7-H···O21 1.98 Å | 0.108
- 4: C1-S2-C3-C4 180°; C4-C5-C6-N7 -35°; C5-C6-N7-O8 60°; C6-N7-O8-H29 124°; C5-C6-C9-C10 178° | 0.139
- 5: C1-S2-C3-C4 179°; C4-C5-C6-N7 21°; C5-C6-N7-O8 174°; C6-N7-O8-H29 122°; C5-C6-C9-C10 59° | 0.152